## Conformers of N#CCC(=O)[C@@H](O)CN, calculated (gas phase, atoms numbered as in the SMILES, hydrogens last, ±0.004 eV)

| conformer | shape | energy above the lowest (eV) |
| --- | --- | --- |
| 1 | C2-C3-C4-O5 140°; C3-C4-C6-O7 -171°; C4-C6-O7-H13 -10°; C4-C6-C8-N9 -50°; C6-C8-N9-H16 -179°; hydrogen bond O7-H···O5 2.01 Å | 0.000 |
| 2 | C2-C3-C4-O5 116°; C3-C4-C6-O7 -20°; C4-C6-O7-H13 154°; C4-C6-C8-N9 -172°; C6-C8-N9-H16 -83°; hydrogen bond O7-H···N9 2.11 Å | 0.060 |
| 3 | C2-C3-C4-O5 15°; C3-C4-C6-O7 -171°; C4-C6-O7-H13 -12°; C4-C6-C8-N9 -51°; C6-C8-N9-H16 -178°; hydrogen bond O7-H···O5 2.01 Å | 0.065 |
| 4 | C2-C3-C4-O5 -11°; C3-C4-C6-O7 35°; C4-C6-O7-H13 88°; C4-C6-C8-N9 -70°; C6-C8-N9-H16 85°; hydrogen bond O7-H···N9 2.14 Å | 0.070 |
| 5 | C2-C3-C4-O5 144°; C3-C4-C6-O7 170°; C4-C6-O7-H13 10°; C4-C6-C8-N9 64°; C6-C8-N9-H16 -173°; hydrogen bond O7-H···O5 2.01 Å | 0.089 |

17
N#CCC(=O)[C@@H](O)CN conformer 1, 0.000 eV
N 2.4509 -2.0392 -0.7940
C 1.7479 -1.2025 -1.1701
C 0.8552 -0.1351 -1.6110
C 0.5677 0.8985 -0.5335
O 0.5111 2.0720 -0.8128
C 0.3201 0.4298 0.8892
O -0.1164 1.5153 1.6653
C -0.7296 -0.6690 0.9242
N -1.8950 -0.2243 0.1676
H -0.1088 -0.5669 -1.8883
H 1.2733 0.3755 -2.4745
H 1.2664 0.0340 1.2779
H 0.0160 2.3058 1.1256
H -0.9301 -0.8902 1.9760
H -0.3299 -1.5745 0.4675
H -2.6185 -0.9292 0.1793
H -2.2804 0.6000 0.6115

17
N#CCC(=O)[C@@H](O)CN conformer 2, 0.060 eV
N -1.4643 2.6179 -0.1692
C -1.2784 1.8685 0.6910
C -0.9798 0.9294 1.7689
C 0.2597 0.0972 1.4422
O 1.2575 0.1713 2.1152
C 0.1917 -0.8090 0.2320
O -1.1505 -1.0430 -0.1097
C 0.9341 -0.1617 -0.9422
N 0.6738 -0.9782 -2.1242
H -1.8337 0.2648 1.8935
H -0.7859 1.4740 2.6892
H 0.6998 -1.7401 0.5066
H -1.1318 -1.2428 -1.0570
H 1.9892 -0.0542 -0.6833
H 0.5169 0.8290 -1.1198
H 1.2929 -1.7763 -2.1623
H 0.8089 -0.4468 -2.9710

17
N#CCC(=O)[C@@H](O)CN conformer 3, 0.065 eV
N -1.2833 3.2213 -2.2316
C -1.0855 2.1927 -1.7450
C -0.8570 0.8803 -1.1537
C 0.4775 0.7804 -0.4395
O 1.1384 1.7467 -0.1493
C 0.9687 -0.6170 -0.0929
O 2.0914 -0.5199 0.7420
C -0.1036 -1.4351 0.6059
N -0.6308 -0.6566 1.7190
H -0.9329 0.1123 -1.9238
H -1.6244 0.6737 -0.4047
H 1.2352 -1.1077 -1.0390
H 2.3665 0.4069 0.7163
H 0.3507 -2.3876 0.8924
H -0.9132 -1.6537 -0.0918
H -1.3217 -1.1845 2.2338
H 0.1239 -0.4521 2.3620

17
N#CCC(=O)[C@@H](O)CN conformer 4, 0.070 eV
N 3.5728 -0.1625 -2.3294
C 2.5589 -0.4772 -1.8746
C 1.2794 -0.8932 -1.3151
C 0.5403 0.2510 -0.6336
O 1.0613 1.3130 -0.3998
C -0.9103 -0.0524 -0.2602
O -1.0415 -1.4023 0.1279
C -1.3930 0.8735 0.8429
N -0.6859 0.5024 2.0693
H 1.4308 -1.6834 -0.5800
H 0.6491 -1.3263 -2.0918
H -1.5083 0.0911 -1.1645
H -0.8525 -1.3924 1.0780
H -2.4566 0.6939 0.9874
H -1.2477 1.9125 0.5463
H 0.2092 0.9719 2.1095
H -1.2062 0.7805 2.8877